**Effects of one substituent, computed (gas phase, 298.15 K, ±0.02 eV)**

**Addition of methanol to the carbonyl group with CO**

| substituent | molecule | product | reaction enthalpy (eV) |
| --- | --- | --- | --- |
| hydroxy | O=C1C=CCC(O)C1 | COC1(O)C=CCC(O)C1 | -0.309 |
| phenoxy | O=C1C=CCC(Oc2ccccc2)C1 | COC1(O)C=CCC(Oc2ccccc2)C1 | -0.299 |
| ethynyl | C#CC1CC=CC(=O)C1 | C#CC1CC=CC(O)(OC)C1 | -0.274 |
| methylthio | CSC1CC=CC(=O)C1 | COC1(O)C=CCC(SC)C1 | -0.269 |
| 2-furyl | O=C1C=CCC(c2ccco2)C1 | COC1(O)C=CCC(c2ccco2)C1 | -0.262 |
| chloromethyl | O=C1C=CCC(CCl)C1 | COC1(O)C=CCC(CCl)C1 | -0.261 |
| propargyl | C#CCC1CC=CC(=O)C1 | C#CCC1CC=CC(O)(OC)C1 | -0.250 |
| H | O=C1C=CCCC1 | COC1(O)C=CCCC1 | -0.246 |
| ethyl | CCC1CC=CC(=O)C1 | CCC1CC=CC(O)(OC)C1 | -0.244 |
| cyclobutyl | O=C1C=CCC(C2CCC2)C1 | COC1(O)C=CCC(C2CCC2)C1 | -0.244 |
| isopropenyl | C=C(C)C1CC=CC(=O)C1 | C=C(C)C1CC=CC(O)(OC)C1 | -0.244 |
| methoxymethyl | COCC1CC=CC(=O)C1 | COCC1CC=CC(O)(OC)C1 | -0.232 |

**Bond dissociation enthalpy**

| substituent | molecule | product | bond dissociation enthalpy (eV) |
| --- | --- | --- | --- |
| vinyl | C=CCCc1cccc(S(C)(=O)=O)c1 | C=C[CH]Cc1cccc(S(C)(=O)=O)c1 + [H] | 3.726 |
| ethynyl | C#CCCc1cccc(S(C)(=O)=O)c1 | C#C[CH]Cc1cccc(S(C)(=O)=O)c1 + [H] | 3.893 |
| phenyl | CS(=O)(=O)c1cccc(CCc2ccccc2)c1 | CS(=O)(=O)c1cccc(C[CH]c2ccccc2)c1 + [H] | 3.908 |
| dimethylamino | CN(C)CCc1cccc(S(C)(=O)=O)c1 | CN(C)[CH]Cc1cccc(S(C)(=O)=O)c1 + [H] | 3.981 |
| acetyl | CC(=O)CCc1cccc(S(C)(=O)=O)c1 | CC(=O)[CH]Cc1cccc(S(C)(=O)=O)c1 + [H] | 4.009 |
| methylthio | CSCCc1cccc(S(C)(=O)=O)c1 | CS[CH]Cc1cccc(S(C)(=O)=O)c1 + [H] | 4.044 |
| mercapto | CS(=O)(=O)c1cccc(CCS)c1 | CS(=O)(=O)c1cccc(C[CH]S)c1 + [H] | 4.079 |
| cyano | CS(=O)(=O)c1cccc(CCC#N)c1 | CS(=O)(=O)c1cccc(C[CH]C#N)c1 + [H] | 4.102 |
| carbamoyl | CS(=O)(=O)c1cccc(CCC(N)=O)c1 | CS(=O)(=O)c1cccc(C[CH]C(N)=O)c1 + [H] | 4.120 |
| cyclopropyl | CS(=O)(=O)c1cccc(CCC2CC2)c1 | CS(=O)(=O)c1cccc(C[CH]C2CC2)c1 + [H] | 4.215 |
| ethyl | CCCCc1cccc(S(C)(=O)=O)c1 | CC[CH]Cc1cccc(S(C)(=O)=O)c1 + [H] | 4.312 |
| isopropyl | CC(C)CCc1cccc(S(C)(=O)=O)c1 | CC(C)[CH]Cc1cccc(S(C)(=O)=O)c1 + [H] | 4.322 |

| substituent | molecule | product | bond dissociation enthalpy (eV) |
| --- | --- | --- | --- |
| ethyl | C=CC(CC)OC(=O)CSC | C=CC(CC)O[C]=O + [CH2]SC | 3.656 |
| allyl | C=CCC(C=C)OC(=O)CSC | C=CCC(C=C)O[C]=O + [CH2]SC | 3.683 |
| 4-methylphenyl | C=CC(OC(=O)CSC)c1ccc(C)cc1 | C=CC(O[C]=O)c1ccc(C)cc1 + [CH2]SC | 3.698 |
| H | C=CCOC(=O)CSC | C=CCO[C]=O + [CH2]SC | 3.702 |
| methylthio | C=CC(OC(=O)CSC)SC | C=CC(O[C]=O)SC + [CH2]SC | 3.735 |
| carbamoyl | C=CC(OC(=O)CSC)C(N)=O | C=CC(O[C]=O)C(N)=O + [CH2]SC | 3.771 |